Bond dissociation enthalpies of Cc1ccccc1S(C)(=O)=O (computed, isolated molecules, 298.15 K, machine-learned potential, ±2 kJ/mol)

bond,radicals formed,bond dissociation enthalpy (kJ/mol)
C-H,Cc1ccc[c]c1S(C)(=O)=O + hydrogen atom ([H]),475.3
C-H,Cc1cc[c]cc1S(C)(=O)=O + hydrogen atom ([H]),474.8
C-H,Cc1c[c]ccc1S(C)(=O)=O + hydrogen atom ([H]),472.0
C-H,Cc1[c]cccc1S(C)(=O)=O + hydrogen atom ([H]),472.0
C-H,[CH2]S(=O)(=O)c1ccccc1C + hydrogen atom ([H]),434.8
C-C,methyl radical ([CH3]) + CS(=O)(=O)c1[c]cccc1,434.4
C-H,[CH2]c1ccccc1S(C)(=O)=O + hydrogen atom ([H]),375.4
C-S,Cc1[c]cccc1 + C[S](=O)=O,341.8
C-S,Cc1ccccc1[S](=O)=O + methyl radical ([CH3]),297.9